Electron affinities of radicals, calculated (gas phase, 298.15 K, from a machine-learned potential, ±0.5 kcal/mol)

{"radical": "O=C[C]1COCOC1", "anion": "O=C[C-]1COCOC1", "electron_affinity_kcal_per_mol": 50.2}